Enthalpies of isomers, calculated (gas phase, 298.15 K)

**C10H18ClN (±0.2 kcal/mol)**

isomer: relative enthalpy (kcal/mol)
N[C@@]12CCCC[C@H]1[C@H](Cl)CCC2: 0.0
N[C@@]12CCCC[C@@H]1[C@H](Cl)CCC2: 1.3
N[C@@]12CCCC[C@@H]1[C@@H](Cl)CCC2: 1.9
N[C@@]12CCCC[C@H]1[C@@H](Cl)CCC2: 7.7

**C4H4N2O3 (±0.4 kcal/mol)**

O=C(O)c1cc(O)n[nH]1: 0.0
Nc1ccc(ON=O)o1: 80.2
Nc1ccc([N+](=O)[O-])o1: 81.8

**C10H12FNO2 (±0.6 kcal/mol)**

CC(C)N(C(=O)O)c1ccc(F)cc1: 0.0
CN(C)COC(=O)c1cccc(F)c1: 20.2
CN(C)c1cccc(C(=O)OCF)c1: 20.3
C#C[C@@H]1NO[C@@H]2[C@@H](C=O)[C@@H](F)CC[C@@H]21: 103.5

**C6H11NO (±0.18 kcal/mol)**

C=CCC/N=C/OC: 0.0
C=CCC/N=C\OC: 4.4

**C14H19BrN4O (±0.3 kcal/mol)**

O=C(Nc1cccnc1Br)N[C@@H]1CCCN[C@@H]2CC[C@@H]21: 0.0
O=C(Nc1cccnc1Br)N[C@@H]1CCCN[C@H]2CC[C@H]21: 0.8
O=C(Nc1cccnc1Br)N[C@@H]1CCCN[C@@H]2CC[C@H]21: 2.2
O=C(Nc1cccnc1Br)N[C@@H]1CCCN[C@H]2CC[C@@H]21: 2.4

**C4H6N4O (±0.4 kcal/mol)**

CC(=O)Nc1ncn[nH]1: 0.0
Cn1ncnc1C(N)=O: 1.1
CC(=O)Nc1nnc[nH]1: 5.9
NCOc1ncncn1: 11.3
CC(=O)n1nnnc1C: 32.4
Nc1ccnc(NO)n1: 32.6
Nc1cnc(CO)nn1: 35.0
NCOc1cncnn1: 42.3
Nc1ncncc1NO: 42.3
C1NCc2nn[nH]c2O1: 48.2
C1NCc2nnoc2N1: 59.0
N[C@@H]1CNc2nnoc21: 72.8

**C17H30O2 (±0.3 kcal/mol)**

CCCC(=O)[C@@H]1C[C@@H]2CCCC[C@H]2[C@H]1CCCCO: 0.0
CCCC(=O)[C@@H]1C[C@@H]2CCCC[C@@H]2[C@H]1CCCCO: 0.0
CCCC(=O)[C@@H]1C[C@@H]2CCCC[C@H]2[C@@H]1CCCCO: 0.2
CCCC(=O)[C@@H]1C[C@@H]2CCCC[C@@H]2[C@@H]1CCCCO: 0.9

**C10H12OS (±0.2 kcal/mol)**

Cc1ccc(CO/C=C\S)cc1: 0.0
Cc1ccc(CO/C=C/S)cc1: 0.7